# Conformers, calculated (isolated molecules, atoms numbered as in the SMILES, hydrogens last, ±0.004 eV)

## Sc1ccc(-c2ccccc2)cn1

conformer	shape	energy above the lowest (eV)
1	H14-S1-C2-C3 179°; C4-C5-C6-C7 142°	0.000
2	H14-S1-C2-C3 0°; C4-C5-C6-C7 -142°	0.042

## Sc1ccc(C2CC2)cn1

conformer	shape	energy above the lowest (eV)
1	H11-S1-C2-C3 -179°; C4-C5-C6-C7 36°	0.000
2	H11-S1-C2-C3 -179°; C4-C5-C6-C7 125°	0.037
3	H11-S1-C2-C3 0°; C4-C5-C6-C7 119°	0.080